Conformers of CCCC(=N)P(C)C (computed, gas phase, atoms numbered as in the SMILES, hydrogens last, ±0.1 kcal/mol):

conformer: shape | relative energy (kcal/mol)
1: C1-C2-C3-C4 61°; C2-C3-C4-N5 -120°; C3-C4-P6-C7 56° | 0.00
2: C1-C2-C3-C4 -178°; C2-C3-C4-N5 -87°; C3-C4-P6-C7 74° | 0.49
3: C1-C2-C3-C4 178°; C2-C3-C4-N5 -75°; C3-C4-P6-C7 -163° | 0.69
4: C1-C2-C3-C4 -64°; C2-C3-C4-N5 -39°; C3-C4-P6-C7 -174° | 0.78
5: C1-C2-C3-C4 -64°; C2-C3-C4-N5 84°; C3-C4-P6-C7 58° | 1.15